## Electron affinities of radicals, computed (gas phase, 298.15 K, ±0.4 kcal/mol)

radical	anion	electron affinity (kcal/mol)
CC(O)[C](O)C=O	CC(O)[C-](O)C=O	40.6
CC([O])C(O)C(F)F	CC([O-])C(O)C(F)F	65.7
CC([O])C(O)C=O	CC([O-])C(O)C=O	67.9
CC(O)C([O])C=O	CC(O)C([O-])C=O	68.9
CC(O)C([O])C(F)F	CC(O)C([O-])C(F)F	69.4